## Computed conformers (isolated molecules, atoms numbered as in the SMILES, hydrogens last, from a machine-learned potential, ±0.1 kcal/mol)

### C=CCC(=C=O)Cc1ccc(C(F)(F)F)cc1

| conformer | shape | relative energy (kcal/mol) |
| --- | --- | --- |
| 1 | C1-C2-C3-C4 115°; C2-C3-C4-C5 118°; C3-C4-C7-C8 -59°; C4-C7-C8-C9 118°; C10-C11-C12-F13 -147° | 0.00 |
| 2 | C1-C2-C3-C4 -114°; C2-C3-C4-C5 -120°; C3-C4-C7-C8 60°; C4-C7-C8-C9 -129°; C10-C11-C12-F13 81° | 0.04 |
| 3 | C1-C2-C3-C4 15°; C2-C3-C4-C5 -111°; C3-C4-C7-C8 59°; C4-C7-C8-C9 -109°; C10-C11-C12-F13 126° | 0.72 |
| 4 | C1-C2-C3-C4 16°; C2-C3-C4-C5 -112°; C3-C4-C7-C8 58°; C4-C7-C8-C9 -103°; C10-C11-C12-F13 -148° | 0.75 |

### OCc1cnc(F)nc1

| conformer | shape | relative energy (kcal/mol) |
| --- | --- | --- |
| 1 | H10-O1-C2-C3 -62°; O1-C2-C3-C4 131° | 0.00 |
| 2 | H10-O1-C2-C3 -176°; O1-C2-C3-C4 -158° | 0.48 |